## Geometry and vibrations, computed (isolated molecules, Å, at the energy minimum)

### CO/C=C(/C)N(C)C, C6H13NO

Vibrational wavenumbers, cm⁻¹: 38, 51, 166, 182, 195, 233, 249, 274, 301, 360, 385, 427, 472, 593, 610, 761, 792, 992, 1013, 1058, 1067, 1082, 1125, 1169, 1182, 1184, 1196, 1251, 1282, 1335, 1421, 1426, 1450, 1476, 1484, 1486, 1498, 1500, 1503, 1509, 1514, 1519, 1532, 1724, 2963, 2988, 3006, 3037, 3069, 3085, 3092, 3100, 3133, 3145, 3146, 3149, 3170
Zero-point energy: 117.4 kcal/mol
Entropy at 298.15 K (vibrations below 60 cm^-1 counted as 60): 407.0 J/(mol K)
Rotational constants (GHz): 3.109, 1.381, 1.037

21
CO/C=C(/C)N(C)C C6H13NO
C 0.141 2.847 -1.231
H -0.632 3.608 -1.257
H 1.117 0.639 -1.874
H -1.326 0.864 1.457
H -2.438 -0.516 1.513
H 0.480 -2.460 1.506
N -0.653 -0.954 0.572
C -0.142 -1.609 1.764
H 0.846 3.067 -0.426
O -0.503 1.608 -1.013
H 0.862 -2.587 -0.912
C -1.700 -0.002 0.899
H -2.178 0.354 -0.005
H 2.028 -1.796 0.147
C 0.370 0.551 -1.093
H 1.936 -1.335 -1.547
H -0.986 -1.976 2.345
H 0.441 -0.927 2.399
C 1.344 -1.635 -0.686
H 0.679 2.846 -2.183
C 0.314 -0.584 -0.374

### CO/C=C(\C)O, C4H8O2

Vibrational wavenumbers, cm⁻¹: 64, 155, 181, 194, 285, 352, 402, 461, 489, 560, 800, 865, 1020, 1035, 1070, 1169, 1184, 1226, 1250, 1292, 1390, 1450, 1483, 1490, 1495, 1500, 1514, 1758, 3009, 3048, 3073, 3111, 3116, 3147, 3163, 3828
Zero-point energy: 73.8 kcal/mol
Entropy at 298.15 K (vibrations below 60 cm^-1 counted as 60): 352.1 J/(mol K)
Rotational constants (GHz): 7.707, 2.059, 1.725

14
CO/C=C(\C)O C4H8O2
H 1.830 1.156 -1.152
O -1.833 0.456 1.543
C -1.784 -0.543 -0.610
C 2.194 0.248 -0.668
H -1.108 -0.842 -1.404
H 2.793 0.525 0.204
H 0.821 0.389 1.531
H -1.293 0.734 2.287
O 1.117 -0.592 -0.294
C 0.315 -0.018 0.659
H 2.810 -0.316 -1.361
C -1.015 -0.020 0.548
H -2.383 -1.401 -0.308
H -2.465 0.225 -0.976

### CO/C=C(\C)[Si](C)(C)C, C7H16OSi

Vibrational wavenumbers, cm⁻¹: 20, 48, 61, 103, 110, 150, 162, 166, 181, 182, 199, 207, 231, 291, 313, 384, 425, 465, 633, 675, 698, 699, 763, 764, 770, 858, 862, 873, 875, 978, 1034, 1056, 1157, 1184, 1205, 1255, 1284, 1285, 1292, 1390, 1412, 1458, 1460, 1463, 1470, 1471, 1478, 1479, 1498, 1502, 1506, 1514, 1684, 3020, 3025, 3026, 3027, 3028, 3082, 3087, 3106, 3107, 3108, 3112, 3113, 3113, 3128, 3144, 3156
Zero-point energy: 134.5 kcal/mol
Entropy at 298.15 K (vibrations below 60 cm^-1 counted as 60): 494.7 J/(mol K)
Rotational constants (GHz): 2.050, 0.740, 0.659

25
CO/C=C(\C)[Si](C)(C)C C7H16OSi
H 2.079 -2.868 -1.973
C 0.357 -1.237 -0.821
H 2.234 1.353 -0.430
C -1.652 2.112 0.215
H 1.023 1.761 -1.652
H -1.527 3.165 0.471
H -0.352 0.948 2.956
C -0.348 -0.638 0.146
C 1.021 -2.983 -2.214
H 1.353 0.851 2.521
H -2.314 -0.877 0.995
H 0.536 2.417 2.561
C -1.364 -1.411 0.949
H -1.546 -2.396 0.524
H -2.465 1.719 0.828
H 1.423 2.915 -0.385
H -1.025 -1.545 1.978
H 0.795 -2.423 -3.123
C 1.279 1.854 -0.595
O 0.206 -2.554 -1.138
H 0.801 -4.033 -2.374
H -1.963 2.053 -0.829
Si -0.066 1.163 0.505
H 1.098 -0.711 -1.415
C 0.416 1.364 2.301

### CO/C=C(\C)c1ccc(Cl)cc1, C10H11ClO

Vibrational wavenumbers, cm⁻¹: 26, 53, 70, 98, 153, 156, 200, 234, 289, 294, 349, 381, 417, 436, 484, 503, 538, 642, 704, 726, 804, 837, 837, 870, 962, 966, 980, 1032, 1046, 1062, 1104, 1124, 1128, 1178, 1185, 1202, 1263, 1296, 1326, 1332, 1385, 1414, 1438, 1481, 1497, 1503, 1506, 1514, 1533, 1608, 1643, 1714, 3022, 3034, 3090, 3094, 3148, 3158, 3162, 3190, 3194, 3211, 3212
Zero-point energy: 115.8 kcal/mol
Entropy at 298.15 K (vibrations below 60 cm^-1 counted as 60): 462.5 J/(mol K)
Rotational constants (GHz): 2.403, 0.320, 0.288

23
CO/C=C(\C)c1ccc(Cl)cc1 C10H11ClO
H -0.468 1.872 -1.948
H 1.707 -0.896 0.328
C -0.939 -1.379 0.227
H 4.774 0.249 -0.853
C -0.796 0.006 0.078
Cl -4.572 -1.790 1.825
H -2.186 -3.007 0.876
H 0.146 2.742 -0.548
C -2.088 -1.936 0.770
C 0.343 1.905 -1.221
C 3.922 -0.237 -0.391
H -1.805 1.887 0.345
H 1.275 2.109 -1.739
C 0.433 0.609 -0.469
C -3.128 -1.103 1.158
O 2.777 0.516 -0.751
C -3.032 0.271 0.999
C -1.872 0.814 0.459
H -3.853 0.906 1.296
H -0.151 -2.037 -0.113
H 3.845 -1.261 -0.760
H 4.054 -0.251 0.692
C 1.614 0.011 -0.259